# Bond strengths (computed, gas phase, 298.15 K, from a machine-learned potential, ±2 kJ/mol)

## CC(=O)OCCc1ccc(C#N)cc1

| bond | radicals formed | bond dissociation enthalpy (kJ/mol) |
| --- | --- | --- |
| C-C | [CH3] (methyl radical) + N#Cc1ccc(CCO[C]=O)cc1 | 397.1 |
| C-O | C[C]=O (acetyl radical) + N#Cc1ccc(CC[O])cc1 | 419.1 |
| C-O | CC([O])=O + [CH2]Cc1ccc(C#N)cc1 | 374.8 |
| C-C | [CH2]OC(C)=O + [CH2]c1ccc(C#N)cc1 | 322.3 |
| C-C | [CH2]COC(C)=O + N#Cc1cc[c]cc1 | 438.2 |
| C-C | CC(=O)OCCc1cc[c]cc1 + [C]#N | 561.1 |
| C-H | [CH2]C(=O)OCCc1ccc(C#N)cc1 + [H] (hydrogen atom) | 412.1 |
| C-H | CC(=O)O[CH]Cc1ccc(C#N)cc1 + [H] (hydrogen atom) | 411.7 |
| C-H | CC(=O)OC[CH]c1ccc(C#N)cc1 + [H] (hydrogen atom) | 372.4 |
| C-H | CC(=O)OCCc1[c]cc(C#N)cc1 + [H] (hydrogen atom) | 473.9 |
| C-H | CC(=O)OCCc1c[c]c(C#N)cc1 + [H] (hydrogen atom) | 478.7 |

## C=CC1CCCC(OP(=O)(OC)OC)C1

| bond | radicals formed | bond dissociation enthalpy (kJ/mol) |
| --- | --- | --- |
| C-C | [CH]=C (vinyl radical) + COP(=O)(OC)OC1C[CH]CCC1 | 418.5 |
| C-O | C=CC1C[CH]CCC1 + COP([O])(=O)OC | 397.3 |
| O-P | C=CC1CCCC([O])C1 + CO[P](=O)OC | 480.7 |
| O-P | C=CC1CCCC(O[P](=O)OC)C1 + C[O] (methoxy radical) | 473.8 |
| C-O | C=CC1CCCC(OP([O])(=O)OC)C1 + [CH3] (methyl radical) | 376.0 |
| C-H | [CH]=CC1CCCC(OP(=O)(OC)OC)C1 + [H] (hydrogen atom) | 466.2 |
| C-H | C=[C]C1CCCC(OP(=O)(OC)OC)C1 + [H] (hydrogen atom) | 451.9 |
| C-H | C=C[C]1CCCC(OP(=O)(OC)OC)C1 + [H] (hydrogen atom) | 353.5 |
| C-H | C=CC1[CH]CCC(OP(=O)(OC)OC)C1 + [H] (hydrogen atom) | 416.4 |
| C-H | C=CC1C[CH]CC(OP(=O)(OC)OC)C1 + [H] (hydrogen atom) | 415.7 |
| C-H | C=CC1CC[CH]C(OP(=O)(OC)OC)C1 + [H] (hydrogen atom) | 422.5 |
| C-H | C=CC1CCC[C](OP(=O)(OC)OC)C1 + [H] (hydrogen atom) | 412.3 |
| C-H | [CH2]OP(=O)(OC)OC1CCCC(C=C)C1 + [H] (hydrogen atom) | 417.4 |
| C-H | C=CC1[CH]C(OP(=O)(OC)OC)CCC1 + [H] (hydrogen atom) | 419.0 |

## CCC1COC(N)C1

| bond | radicals formed | bond dissociation enthalpy (kJ/mol) |
| --- | --- | --- |
| C-C | [CH3] (methyl radical) + [CH2]C1COC(N)C1 | 373.3 |
| C-C | [CH2]C (ethyl radical) + NC1C[CH]CO1 | 363.1 |
| C-N | CCC1C[CH]OC1 + [NH2] (amino radical) | 366.5 |
| C-H | [CH2]CC1COC(N)C1 + [H] (hydrogen atom) | 425.0 |
| C-H | C[CH]C1COC(N)C1 + [H] (hydrogen atom) | 413.2 |
| C-H | CC[C]1COC(N)C1 + [H] (hydrogen atom) | 404.7 |
| C-H | CCC1[CH]OC(N)C1 + [H] (hydrogen atom) | 389.7 |
| C-H | CCC1CO[C](N)C1 + [H] (hydrogen atom) | 391.9 |
| N-H | CCC1COC([NH])C1 + [H] (hydrogen atom) | 427.4 |
| C-H | CCC1[CH]C(N)OC1 + [H] (hydrogen atom) | 415.3 |